Fish of single atoms of H, O and Si, Si5H4O5, computed:

Start (Å):
Si 4.16 -0.04 0.03
O 2.91 0.72 -0.03
Si 0.29 1.98 0.04
O -0.92 1.19 0.04
H -2.12 0.25 0.05
Si -3.11 -0.71 -0.07
O -4.15 -1.65 0.03
H -4.25 0.02 -0.06
Si -4.20 1.48 0.06
O -3.23 0.74 -0.07
H -0.93 -1.27 0.12
Si 0.20 -2.10 -0.01
O 1.68 -1.44 -0.06
H 2.84 -0.67 -0.09

Relaxed: Si5H4O5
Energy released: 31.5 eV, ±2%

Relaxed positions (Å):
Si 2.16 -0.48 -0.76
O 1.88 0.94 0.02
Si 0.79 1.94 0.77
O -0.58 1.06 0.74
H -2.59 -0.43 0.95
Si -1.70 0.16 -0.05
O -0.97 -0.96 -0.95
H -4.70 1.19 -0.04
Si -4.01 1.84 -1.24
O -2.52 1.18 -1.03
H -0.77 -2.67 0.77
Si -0.28 -2.48 -0.67
O 1.40 -1.56 0.32
H 1.07 -1.21 1.15

Heated to 2200 K, 1.5 ps at each temperature: Si4H2O5 and H2Si

* * *

Stick-man of single atoms of C, C20:

Start (Å):
C 1.42 0.03 -0.06
C 0.73 1.27 -0.00
C -0.75 1.18 0.08
C -1.35 -0.08 -0.12
C -0.82 -1.14 -0.05
C 0.74 -1.18 -0.02
C 0.11 -2.66 0.01
C 0.08 -4.11 -0.00
C 0.05 -5.63 0.04
C -3.23 -0.48 0.07
C -2.25 -1.13 -0.09
C 0.97 -2.31 -0.11
C 2.07 -1.91 -0.08
C 3.20 -1.31 -0.03
C -2.27 -9.26 -0.01
C -1.56 -8.24 0.07
C -0.97 -7.09 -0.04
C 0.95 -7.16 -0.04
C 1.78 -8.23 0.15
C 2.39 -9.18 -0.09

Relaxed: C20
Energy released: 35.4 eV, ±2%